## Conformers (calculated, isolated molecules, atoms numbered as in the SMILES, hydrogens last, machine-learned potential, ±0.004 eV)

### CSCOC(=O)[C@H](N)C(C)(C)C

conformer: shape, relative energy (eV)
- 1: C1-S2-C3-O4 81°; S2-C3-O4-C5 -97°; C3-O4-C5-O6 3°; O4-C5-C7-N8 -138°; C5-C7-N8-H19 -44°, 0.000
- 2: C1-S2-C3-O4 -68°; S2-C3-O4-C5 179°; C3-O4-C5-O6 4°; O4-C5-C7-N8 -141°; C5-C7-N8-H19 -42°, 0.009
- 3: C1-S2-C3-O4 69°; S2-C3-O4-C5 171°; C3-O4-C5-O6 3°; O4-C5-C7-N8 -141°; C5-C7-N8-H19 72°, 0.025
- 4: C1-S2-C3-O4 -67°; S2-C3-O4-C5 -138°; C3-O4-C5-O6 1°; O4-C5-C7-N8 -139°; C5-C7-N8-H19 -44°, 0.033
- 5: C1-S2-C3-O4 81°; S2-C3-O4-C5 -98°; C3-O4-C5-O6 0°; O4-C5-C7-N8 38°; C5-C7-N8-H19 178°, 0.067

### CC(C)C#C[C@H]1C[C@H](NC(=O)c2cc[nH]c2)[C@H](C(C)(C)C)[C@H]1F

- 1: C7-C8-N9-C10 127°; C8-N9-C10-O11 -1°; N9-C10-C12-C13 5°; C8-C17-C18-C19 -69°, 0.000
- 2: C7-C8-N9-C10 90°; C8-N9-C10-O11 5°; N9-C10-C12-C13 170°; C8-C17-C18-C19 -70°, 0.058
- 3: C7-C8-N9-C10 -42°; C8-N9-C10-O11 -2°; N9-C10-C12-C13 -3°; C8-C17-C18-C19 160°, 0.061
- 4: C7-C8-N9-C10 92°; C8-N9-C10-O11 4°; N9-C10-C12-C13 169°; C8-C17-C18-C19 52°, 0.062
- 5: C7-C8-N9-C10 93°; C8-N9-C10-O11 5°; N9-C10-C12-C13 -6°; C8-C17-C18-C19 41°, 0.068

### CC(C)C#C[C@H]1C[C@H](NC(=O)c2cc[nH]c2)[C@@H](C(C)(C)C)[C@H]1F

- 1: C7-C8-N9-C10 -59°; C8-N9-C10-O11 2°; N9-C10-C12-C13 -4°; C8-C17-C18-C19 175°, 0.000
- 2: C7-C8-N9-C10 122°; C8-N9-C10-O11 1°; N9-C10-C12-C13 4°; C8-C17-C18-C19 176°, 0.035
- 3: C7-C8-N9-C10 79°; C8-N9-C10-O11 -6°; N9-C10-C12-C13 2°; C8-C17-C18-C19 177°, 0.037
- 4: C7-C8-N9-C10 79°; C8-N9-C10-O11 -7°; N9-C10-C12-C13 4°; C8-C17-C18-C19 -64°, 0.038
- 5: C7-C8-N9-C10 78°; C8-N9-C10-O11 -5°; N9-C10-C12-C13 -2°; C8-C17-C18-C19 178°, 0.039

### CC(C)C#C[C@H]1C[C@H](NC(=O)c2cc[nH]c2)[C@@H](C(C)(C)C)[C@@H]1F

- 1: C7-C8-N9-C10 120°; C8-N9-C10-O11 2°; N9-C10-C12-C13 4°; C8-C17-C18-C19 -56°, 0.000
- 2: C7-C8-N9-C10 118°; C8-N9-C10-O11 1°; N9-C10-C12-C13 -4°; C8-C17-C18-C19 -55°, 0.001
- 3: C7-C8-N9-C10 117°; C8-N9-C10-O11 1°; N9-C10-C12-C13 164°; C8-C17-C18-C19 66°, 0.054
- 4: C7-C8-N9-C10 80°; C8-N9-C10-O11 -4°; N9-C10-C12-C13 3°; C8-C17-C18-C19 177°, 0.066
- 5: C7-C8-N9-C10 78°; C8-N9-C10-O11 1°; N9-C10-C12-C13 173°; C8-C17-C18-C19 57°, 0.118